## Vibrations, computed (isolated molecules, harmonic)

### CN(C)[C@H]1CCCC[C@@H]1N(C)C, C10H22N2

Frequencies (harmonic, cm-1): 89, 97, 116, 146, 160, 235, 250, 258, 261, 266, 271, 298, 311, 334, 367, 419, 442, 451, 485, 499, 553, 580, 788, 828, 864, 873, 892, 934, 976, 986, 1055, 1066, 1070, 1075, 1087, 1094, 1111, 1114, 1121, 1132, 1147, 1185, 1190, 1209, 1234, 1243, 1288, 1299, 1314, 1319, 1325, 1359, 1365, 1372, 1378, 1386, 1402, 1417, 1435, 1444, 1466, 1472, 1484, 1487, 1490, 1492, 1496, 1498, 1503, 1508, 1514, 1520, 1525, 1533, 2948, 2958, 2965, 2987, 3008, 3016, 3016, 3021, 3024, 3030, 3062, 3063, 3068, 3069, 3072, 3074, 3078, 3092, 3101, 3110, 3114, 3122
Zero-point energy: 832.9 kJ/mol
Entropy at 298.15 K (vibrations below 60 cm^-1 counted as 60): 461.8 J/(mol K)
Rotational constants (GHz): 1.041, 0.883, 0.602

### COC(=O)[C@H]1CCCC[C@H]1C(=O)O, C9H14O4

Frequencies (harmonic, cm-1): 22, 53, 104, 124, 133, 158, 179, 195, 271, 307, 319, 339, 383, 432, 463, 506, 533, 592, 630, 677, 745, 783, 809, 824, 864, 888, 933, 941, 953, 1019, 1059, 1071, 1095, 1112, 1132, 1149, 1183, 1186, 1219, 1235, 1256, 1266, 1286, 1311, 1328, 1335, 1358, 1370, 1386, 1392, 1398, 1432, 1478, 1491, 1495, 1496, 1501, 1508, 1510, 1783, 1808, 3007, 3015, 3024, 3038, 3066, 3067, 3079, 3082, 3084, 3106, 3119, 3149, 3178, 3774
Zero-point energy: 601.7 kJ/mol
Entropy at 298.15 K (vibrations below 60 cm^-1 counted as 60): 464.8 J/(mol K)
Rotational constants (GHz): 1.182, 0.652, 0.502